**Bonds broken and formed, calculated (isolated molecules, 298.15 K, bond dissociation enthalpies in kcal/mol, ±0.5 kcal/mol)**

N#CN1CCC(Br)CC1=O + chlorine (ClCl) → N#CN1CCC(Cl)(Br)CC1=O + hydrogen chloride (Cl)
Broken: C-H in N#CN1CCC(Br)CC1=O 98.0, Cl-Cl in chlorine (ClCl) 57.8
Formed: C-Cl in N#CN1CCC(Cl)(Br)CC1=O 79.4, H-Cl in hydrogen chloride (Cl) 103.0
ΔH = 155.8 - 182.4 = -26.6 kcal/mol

O=Cc1cc(Br)ccn1 + hydrogen sulfide (S) → O=Cc1cc(S)ccn1 + hydrogen bromide (Br)
Broken: C-Br in O=Cc1cc(Br)ccn1 80.8, S-H in hydrogen sulfide (S) 90.9
Formed: C-S in O=Cc1cc(S)ccn1 88.1, Br-H in hydrogen bromide (Br) 87.2
ΔH = 171.7 - 175.3 = -3.6 kcal/mol